# Geometry and vibrations (computed, isolated molecules, Å, at the energy minimum)

## COc1ccc([C@@H]2C[N@@]2[S@@](C)=O)cc1, C10H13NO2S

Vibrational wavenumbers, cm⁻¹: 31, 54, 56, 98, 129, 160, 192, 206, 217, 259, 282, 310, 356, 405, 425, 440, 457, 522, 547, 563, 642, 660, 711, 727, 742, 823, 828, 848, 888, 936, 948, 955, 974, 982, 1004, 1030, 1083, 1094, 1126, 1130, 1139, 1170, 1183, 1194, 1212, 1220, 1260, 1288, 1331, 1333, 1338, 1421, 1456, 1456, 1465, 1480, 1489, 1506, 1518, 1560, 1631, 1668, 3022, 3050, 3090, 3118, 3139, 3157, 3159, 3168, 3176, 3188, 3207, 3222, 3223
Zero-point energy: 569 kJ/mol
Entropy at 298.15 K (vibrations below 60 cm^-1 counted as 60): 491.4 J/(mol K)
Rotational constants (GHz): 2.258, 0.233, 0.222

27
COc1ccc([C@@H]2C[N@@]2[S@@](C)=O)cc1
C -4.30 2.47 -1.21
O -3.51 1.43 -1.74
C -2.37 1.12 -1.07
C -1.62 0.07 -1.61
C -0.45 -0.33 -1.00
C -0.00 0.30 0.17
C 1.27 -0.09 0.82
C 2.54 -0.28 0.07
N 1.78 -1.44 0.55
S 2.43 -2.24 1.92
C 3.49 -3.30 0.94
O 3.34 -1.34 2.65
C -0.76 1.33 0.70
C -1.95 1.75 0.09
H -5.16 2.57 -1.87
H -3.75 3.42 -1.18
H -4.64 2.23 -0.20
H -1.98 -0.41 -2.51
H 0.12 -1.15 -1.40
H 1.41 0.26 1.84
H 2.53 -0.17 -1.01
H 3.45 -0.05 0.60
H 4.16 -2.67 0.36
H 4.05 -3.92 1.64
H 2.87 -3.92 0.29
H -0.44 1.82 1.61
H -2.51 2.55 0.53

## COc1ccc(N2C[C@@H]2CN)cc1, C10H14N2O

Vibrational wavenumbers, cm⁻¹: 51, 65, 75, 107, 119, 185, 234, 256, 276, 298, 356, 395, 424, 437, 472, 489, 532, 572, 644, 699, 734, 816, 821, 828, 848, 872, 914, 948, 957, 969, 984, 1028, 1066, 1083, 1088, 1123, 1129, 1154, 1164, 1183, 1189, 1212, 1213, 1235, 1280, 1314, 1325, 1332, 1340, 1396, 1452, 1470, 1480, 1506, 1506, 1515, 1518, 1552, 1631, 1654, 1665, 3000, 3018, 3079, 3084, 3118, 3140, 3155, 3178, 3184, 3205, 3212, 3218, 3496, 3586
Zero-point energy: 603 kJ/mol
Entropy at 298.15 K (vibrations below 60 cm^-1 counted as 60): 463.1 J/(mol K)
Rotational constants (GHz): 1.999, 0.382, 0.331

27
COc1ccc(N2C[C@@H]2CN)cc1
C -1.62 -3.54 -2.57
O -0.27 -3.27 -2.25
C -0.04 -2.21 -1.43
C 1.30 -1.96 -1.11
C 1.64 -0.91 -0.28
C 0.65 -0.07 0.24
N 0.99 0.96 1.15
C 1.95 1.97 0.71
C 0.51 2.31 0.86
C -0.02 3.06 2.04
N -1.32 2.51 2.39
C -0.68 -0.32 -0.07
C -1.03 -1.38 -0.91
H -2.07 -2.70 -3.10
H -1.60 -4.41 -3.21
H -2.20 -3.76 -1.67
H 2.06 -2.61 -1.52
H 2.68 -0.73 -0.04
H 2.66 2.29 1.45
H 2.33 1.87 -0.30
H -0.06 2.40 -0.06
H -0.15 4.11 1.77
H 0.72 3.01 2.85
H -1.74 3.03 3.15
H -1.19 1.56 2.72
H -1.45 0.33 0.33
H -2.07 -1.54 -1.14

## COc1ccc(N2C[C@@H]2NC(C)=O)cc1, C11H14N2O2

Vibrational wavenumbers, cm⁻¹: 11, 32, 36, 55, 74, 106, 133, 158, 223, 241, 262, 288, 369, 398, 409, 425, 443, 468, 495, 532, 567, 619, 634, 650, 706, 732, 816, 819, 847, 878, 935, 939, 966, 973, 1007, 1023, 1029, 1059, 1079, 1085, 1113, 1126, 1157, 1182, 1183, 1190, 1213, 1237, 1269, 1282, 1324, 1331, 1338, 1402, 1428, 1453, 1480, 1480, 1492, 1506, 1507, 1518, 1545, 1556, 1633, 1667, 1748, 3020, 3059, 3087, 3121, 3144, 3151, 3157, 3179, 3183, 3185, 3207, 3220, 3224, 3653
Zero-point energy: 625 kJ/mol
Entropy at 298.15 K (vibrations below 60 cm^-1 counted as 60): 516.1 J/(mol K)
Rotational constants (GHz): 1.628, 0.232, 0.213

29
COc1ccc(N2C[C@@H]2NC(C)=O)cc1
C -5.09 -0.85 0.76
O -4.31 -1.54 -0.19
C -2.97 -1.28 -0.20
C -2.22 -1.97 -1.15
C -0.86 -1.77 -1.24
C -0.21 -0.88 -0.38
N 1.20 -0.73 -0.44
C 1.80 -0.32 -1.72
C 1.73 0.60 -0.56
N 2.86 0.86 0.27
C 3.41 2.10 0.36
C 4.57 2.23 1.32
O 3.00 3.04 -0.29
C -0.96 -0.20 0.57
C -2.34 -0.40 0.67
H -6.11 -1.18 0.61
H -5.03 0.23 0.61
H -4.77 -1.09 1.78
H -2.73 -2.65 -1.82
H -0.28 -2.30 -1.99
H 1.12 -0.13 -2.54
H 2.73 -0.81 -1.96
H 1.05 1.44 -0.62
H 3.21 0.09 0.82
H 4.28 2.93 2.10
H 5.42 2.65 0.79
H 4.86 1.29 1.78
H -0.47 0.48 1.25
H -2.89 0.15 1.42

## COc1ccc(N2C[C@@H]2SC)cc1, C10H13NOS

Vibrational wavenumbers, cm⁻¹: 35, 61, 73, 87, 109, 160, 196, 217, 253, 283, 301, 365, 392, 416, 428, 501, 527, 561, 643, 698, 721, 732, 752, 816, 821, 845, 901, 937, 946, 967, 970, 979, 1026, 1035, 1084, 1096, 1124, 1134, 1148, 1184, 1187, 1213, 1216, 1281, 1293, 1331, 1337, 1350, 1372, 1451, 1476, 1480, 1493, 1499, 1506, 1518, 1550, 1631, 1665, 3017, 3040, 3084, 3120, 3126, 3131, 3148, 3156, 3184, 3185, 3206, 3219, 3222
Zero-point energy: 558 kJ/mol
Entropy at 298.15 K (vibrations below 60 cm^-1 counted as 60): 477.6 J/(mol K)
Rotational constants (GHz): 2.161, 0.300, 0.270

26
COc1ccc(N2C[C@@H]2SC)cc1
C -3.96 -2.37 -0.43
O -3.00 -1.74 -1.26
C -1.99 -1.08 -0.63
C -1.83 -0.99 0.75
C -0.75 -0.29 1.28
C 0.18 0.32 0.45
N 1.23 1.10 0.99
C 2.07 0.49 2.02
C 2.59 0.71 0.64
S 3.77 1.99 0.34
C 3.11 2.59 -1.22
C 0.01 0.23 -0.93
C -1.05 -0.46 -1.47
H -4.69 -2.81 -1.09
H -4.45 -1.64 0.22
H -3.50 -3.15 0.18
H -2.54 -1.46 1.42
H -0.64 -0.22 2.35
H 2.39 1.15 2.81
H 1.84 -0.53 2.30
H 2.68 -0.17 0.01
H 3.18 1.82 -2.00
H 2.08 2.90 -1.09
H 3.71 3.45 -1.52
H 0.73 0.71 -1.59
H -1.19 -0.54 -2.54